# Conformers, computed (gas phase, atoms numbered as in the SMILES, hydrogens last, ±0.004 eV)

## N[C@H]1C[C@H](O)OCS1

| conformer | shape | ΔE (eV) |
| --- | --- | --- |
| 1 | H9-N1-C2-C3 178°; C3-C4-O5-H15 175°; N1 on C2 equatorial; O5 on C4 axial | 0.000 |
| 2 | H9-N1-C2-C3 62°; C3-C4-O5-H15 -176°; N1 on C2 axial; O5 on C4 equatorial | 0.091 |
| 3 | H9-N1-C2-C3 56°; C3-C4-O5-H15 175°; N1 on C2 equatorial; O5 on C4 axial | 0.110 |
| 4 | H9-N1-C2-C3 -62°; C3-C4-O5-H15 -175°; N1 on C2 axial; O5 on C4 equatorial | 0.113 |
| 5 | H9-N1-C2-C3 -68°; C3-C4-O5-H15 176° | 0.240 |

## N[C@H]1C[C@@H](O)OCS1

| conformer | shape | ΔE (eV) |
| --- | --- | --- |
| 1 | H9-N1-C2-C3 -172°; C3-C4-O5-H15 -175°; N1 on C2 axial; O5 on C4 axial; hydrogen bond N1-H···O5 2.19 Å | 0.000 |
| 2 | H9-N1-C2-C3 -63°; C3-C4-O5-H15 174°; N1 on C2 equatorial; O5 on C4 equatorial | 0.041 |
| 3 | H9-N1-C2-C3 -64°; C3-C4-O5-H15 61°; N1 on C2 equatorial; O5 on C4 equatorial | 0.064 |
| 4 | H9-N1-C2-C3 67°; C3-C4-O5-H15 175°; N1 on C2 equatorial; O5 on C4 equatorial | 0.149 |
| 5 | H9-N1-C2-C3 53°; C3-C4-O5-H15 174°; N1 on C2 equatorial; O5 on C4 equatorial | 0.162 |